**Reaction enthalpies from bond strengths (calculated, isolated molecules, 298.15 K, bond dissociation enthalpies in kJ/mol, machine-learned potential, ±2 kJ/mol)**

CC(=O)C1CCN(C)CC1 + Br (hydrogen bromide) → CN1CCC(Br)CC1 + CC=O (acetaldehyde): ΔH 35 kJ/mol
  broken: C-C in CC(=O)C1CCN(C)CC1 345, Br-H in Br (hydrogen bromide) 365
  formed: C-Br in CN1CCC(Br)CC1 302, C-H in CC=O (acetaldehyde) 373

C#Cc1cccc(OCC(C)C)c1 + N (ammonia) → C#Cc1cccc(N)c1 + CC(C)CO: ΔH 3 kJ/mol
  broken: C-O in C#Cc1cccc(OCC(C)C)c1 428, N-H in N (ammonia) 449
  formed: C-N in C#Cc1cccc(N)c1 437, O-H in CC(C)CO 437

COC(=O)CNCS(C)(=O)=O + OO (hydrogen peroxide) → CS(=O)(=O)O + COC(=O)CNCO: ΔH -270 kJ/mol
  broken: S-C in COC(=O)CNCS(C)(=O)=O 279, O-O in OO (hydrogen peroxide) 210
  formed: S-O in CS(=O)(=O)O 378, C-O in COC(=O)CNCO 381

CC(=O)Oc1cocc1-c1ccccc1 + C (methane) → CC (ethane) + O=COc1cocc1-c1ccccc1: ΔH 43 kJ/mol
  broken: C-C in CC(=O)Oc1cocc1-c1ccccc1 399, C-H in C (methane) 438
  formed: C-C in CC (ethane) 377, C-H in O=COc1cocc1-c1ccccc1 417

CC(=O)C(O)C=CCC#N + F (hydrogen fluoride) → N#CCC=CC(O)F + CC=O (acetaldehyde): ΔH 53 kJ/mol
  broken: C-C in CC(=O)C(O)C=CCC#N 282, F-H in F (hydrogen fluoride) 570
  formed: C-F in N#CCC=CC(O)F 426, C-H in CC=O (acetaldehyde) 373